Isomers of C12H15N3, calculated (isolated molecules, 298.15 K, ±0.7 kcal/mol)

isomer: relative enthalpy (kcal/mol)
- CCc1nccc2ccc(NCN)cc12: 0.0
- c1cnc2c3c([nH]c2n1)CCCCCC3: 0.4
- CC(C)(C)Cc1ccnc2nccnc12: 2.3
- CCc1cccc(NCn2cccn2)c1: 18.7
- C(#CC1CCCCCC1)c1cnnnc1: 87.8